Enthalpies of homolysis of CC(C)c1c[nH]c2cc(C(N)=O)ccc12 (calculated, isolated molecules, 298.15 K, ±3 kJ/mol)

{"bond": "C-C", "radicals_formed": "[CH3] + C[CH]c1c[nH]c2cc(C(N)=O)ccc12", "enthalpy_of_homolysis_kj_per_mol": 318}
{"bond": "C-C", "radicals_formed": "C[CH]C + NC(=O)c1ccc2[c]c[nH]c2c1", "enthalpy_of_homolysis_kj_per_mol": 452}
{"bond": "C-C", "radicals_formed": "CC(C)c1c[nH]c2c[c]ccc12 + N[C]=O", "enthalpy_of_homolysis_kj_per_mol": 425}
{"bond": "C-N", "radicals_formed": "CC(C)c1c[nH]c2cc([C]=O)ccc12 + [NH2]", "enthalpy_of_homolysis_kj_per_mol": 407}
{"bond": "C-H", "radicals_formed": "[CH2]C(C)c1c[nH]c2cc(C(N)=O)ccc12 + [H]", "enthalpy_of_homolysis_kj_per_mol": 424}
{"bond": "C-H", "radicals_formed": "C[C](C)c1c[nH]c2cc(C(N)=O)ccc12 + [H]", "enthalpy_of_homolysis_kj_per_mol": 364}
{"bond": "C-H", "radicals_formed": "CC(C)c1[c][nH]c2cc(C(N)=O)ccc12 + [H]", "enthalpy_of_homolysis_kj_per_mol": 499}
{"bond": "N-H", "radicals_formed": "CC(C)C1=C[N]c2cc(C(N)=O)ccc21 + [H]", "enthalpy_of_homolysis_kj_per_mol": 380}
{"bond": "C-H", "radicals_formed": "CC(C)c1c[nH]c2[c]c(C(N)=O)ccc12 + [H]", "enthalpy_of_homolysis_kj_per_mol": 470}
{"bond": "N-H", "radicals_formed": "CC(C)c1c[nH]c2cc(C([NH])=O)ccc12 + [H]", "enthalpy_of_homolysis_kj_per_mol": 460}
{"bond": "C-H", "radicals_formed": "CC(C)c1c[nH]c2cc(C(N)=O)[c]cc12 + [H]", "enthalpy_of_homolysis_kj_per_mol": 464}
{"bond": "C-H", "radicals_formed": "CC(C)c1c[nH]c2cc(C(N)=O)c[c]c12 + [H]", "enthalpy_of_homolysis_kj_per_mol": 470}